Vibrations, calculated (gas phase, harmonic):

C#C[C@]1(S(C)(=O)=O)[C@@H](Oc2cc(N(C)C)cnn2)CCS[C@H]1Br, C14H18BrN3O3S2

Frequencies (harmonic, cm-1): 15, 27, 35, 51, 67, 75, 105, 116, 118, 130, 134, 141, 146, 160, 195, 200, 212, 225, 231, 253, 263, 269, 283, 314, 332, 364, 373, 398, 408, 410, 450, 475, 490, 508, 533, 543, 552, 604, 628, 654, 668, 672, 688, 696, 729, 748, 749, 755, 795, 854, 882, 890, 898, 946, 958, 965, 974, 978, 1016, 1030, 1062, 1076, 1089, 1100, 1135, 1145, 1151, 1156, 1180, 1186, 1190, 1201, 1239, 1265, 1286, 1295, 1312, 1321, 1344, 1362, 1378, 1383, 1399, 1410, 1442, 1453, 1461, 1468, 1468, 1480, 1482, 1497, 1500, 1515, 1518, 1545, 1581, 1643, 2169, 3004, 3010, 3059, 3061, 3063, 3090, 3100, 3100, 3114, 3118, 3124, 3142, 3150, 3163, 3180, 3214, 3238, 3458
Zero-point energy: 823.3 kJ/mol
Entropy at 298.15 K (vibrations below 60 cm^-1 counted as 60): 686.3 J/(mol K)
Rotational constants (GHz): 0.300, 0.130, 0.126

C#C[C@@]1(S(C)(=O)=O)[C@H](Oc2cc(N(C)C)cnn2)CCS[C@H]1Br, C14H18BrN3O3S2

Frequencies (harmonic, cm-1): 17, 32, 37, 67, 72, 82, 106, 116, 121, 123, 137, 142, 148, 161, 184, 198, 203, 215, 241, 260, 269, 276, 288, 304, 316, 355, 369, 400, 410, 416, 435, 476, 492, 512, 540, 549, 577, 609, 650, 662, 668, 670, 679, 696, 724, 746, 749, 785, 798, 855, 888, 890, 900, 939, 944, 966, 979, 982, 1019, 1033, 1050, 1080, 1088, 1109, 1134, 1144, 1154, 1157, 1167, 1179, 1187, 1197, 1232, 1265, 1290, 1300, 1309, 1323, 1348, 1350, 1370, 1375, 1395, 1410, 1441, 1452, 1453, 1465, 1470, 1479, 1481, 1497, 1499, 1514, 1518, 1545, 1583, 1642, 2175, 3004, 3010, 3060, 3065, 3069, 3093, 3100, 3112, 3122, 3124, 3142, 3143, 3151, 3173, 3202, 3214, 3236, 3458
Zero-point energy: 824.1 kJ/mol
Entropy at 298.15 K (vibrations below 60 cm^-1 counted as 60): 684.6 J/(mol K)
Rotational constants (GHz): 0.354, 0.114, 0.106

C=C[C@H](C)O/C=C\B(O)O, C6H11BO3

Frequencies (harmonic, cm-1): 19, 58, 78, 109, 118, 225, 244, 279, 315, 330, 346, 411, 454, 524, 567, 667, 670, 691, 720, 785, 796, 867, 946, 955, 968, 992, 1018, 1030, 1066, 1108, 1126, 1167, 1212, 1253, 1312, 1337, 1347, 1366, 1416, 1422, 1465, 1468, 1496, 1506, 1674, 1695, 3029, 3049, 3132, 3141, 3144, 3159, 3160, 3193, 3240, 3803, 3858
Zero-point energy: 451.8 kJ/mol
Entropy at 298.15 K (vibrations below 60 cm^-1 counted as 60): 439.8 J/(mol K)
Rotational constants (GHz): 2.759, 0.618, 0.537

COC(=O)c1c[nH]c2cc(Cl)ccc12, C10H8ClNO2

Frequencies (harmonic, cm-1): 48, 79, 97, 125, 159, 195, 234, 250, 260, 335, 342, 422, 430, 433, 456, 517, 606, 622, 622, 718, 751, 786, 803, 816, 835, 856, 861, 925, 969, 981, 1085, 1087, 1118, 1150, 1186, 1203, 1227, 1252, 1286, 1318, 1360, 1385, 1444, 1482, 1484, 1496, 1510, 1522, 1580, 1618, 1669, 1772, 3064, 3146, 3177, 3208, 3209, 3225, 3274, 3683
Zero-point energy: 429.2 kJ/mol
Entropy at 298.15 K (vibrations below 60 cm^-1 counted as 60): 457.0 J/(mol K)
Rotational constants (GHz): 1.881, 0.290, 0.252

CO/C(Cc1ccc(Cl)cc1)=N\COC(C)=O, C12H14ClNO3

Frequencies (harmonic, cm-1): 27, 36, 47, 50, 58, 84, 97, 100, 130, 170, 198, 214, 254, 291, 309, 320, 359, 368, 414, 417, 458, 497, 512, 595, 613, 639, 647, 690, 709, 761, 813, 838, 848, 861, 865, 948, 970, 1006, 1009, 1034, 1072, 1078, 1082, 1106, 1119, 1127, 1137, 1176, 1181, 1203, 1214, 1225, 1273, 1292, 1304, 1314, 1330, 1363, 1404, 1431, 1442, 1479, 1481, 1487, 1488, 1493, 1513, 1516, 1532, 1620, 1644, 1744, 1794, 3044, 3066, 3067, 3068, 3119, 3126, 3127, 3142, 3163, 3172, 3179, 3181, 3211, 3212
Zero-point energy: 644.8 kJ/mol
Entropy at 298.15 K (vibrations below 60 cm^-1 counted as 60): 568.0 J/(mol K)
Rotational constants (GHz): 0.617, 0.220, 0.175